# Conformers (calculated, isolated molecules, atoms numbered as in the SMILES, hydrogens last, ±0.004 eV)

## C[C@@H]1SO[C@](O[C@@H](CF)CCO)(B(O)O)[C@]1(C(N)=O)N(N)C(=O)O

conformer: shape | ΔE (eV)
- 1: O4-C5-O6-C7 -69°; C5-O6-C7-C8 139°; O6-C7-C8-F9 174°; O6-C7-C10-C11 -52°; C7-C10-C11-O12 -66°; hydrogen bond O14-H···O19 1.68 Å; hydrogen bond O15-H···O4 2.15 Å | 0.000
- 2: O4-C5-O6-C7 -50°; C5-O6-C7-C8 101°; O6-C7-C8-F9 73°; O6-C7-C10-C11 177°; C7-C10-C11-O12 64°; hydrogen bond O14-H···O4 2.20 Å; hydrogen bond N18-H···O15 1.97 Å | 0.353
- 3: O4-C5-O6-C7 -78°; C5-O6-C7-C8 -79°; O6-C7-C8-F9 -57°; O6-C7-C10-C11 149°; C7-C10-C11-O12 -62°; hydrogen bond O14-H···O19 1.82 Å; hydrogen bond O15-H···O4 2.26 Å | 0.416
- 4: O4-C5-O6-C7 -52°; C5-O6-C7-C8 102°; O6-C7-C8-F9 180°; O6-C7-C10-C11 66°; C7-C10-C11-O12 -177°; hydrogen bond N21-H···O14 2.23 Å | 0.703

## C[C@@H]1Sc2cc3c(cc2[C@@H]1CC(N)=O)CCS3

- 1: C9-C10-C11-C12 62°; C10-C11-C12-N13 -128°; C11-C12-N13-H27 175° | 0.000
- 2: C9-C10-C11-C12 164°; C10-C11-C12-N13 153°; C11-C12-N13-H27 5° | 0.030
- 3: C9-C10-C11-C12 164°; C10-C11-C12-N13 153°; C11-C12-N13-H27 172° | 0.032
- 4: C9-C10-C11-C12 180°; C10-C11-C12-N13 160°; C11-C12-N13-H27 7° | 0.057
- 5: C9-C10-C11-C12 -62°; C10-C11-C12-N13 76°; C11-C12-N13-H27 -169° | 0.075

## C[C@@H]1c2c(F)cccc2C[C@H]1CN

- 1: C10-C11-C12-N13 -64°; C11-C12-N13-H26 -70° | 0.000
- 2: C10-C11-C12-N13 -63°; C11-C12-N13-H26 67° | 0.027
- 3: C10-C11-C12-N13 -62°; C11-C12-N13-H26 -59° | 0.035
- 4: C10-C11-C12-N13 -69°; C11-C12-N13-H26 71° | 0.038
- 5: C10-C11-C12-N13 59°; C11-C12-N13-H26 60° | 0.040

## C[C@@H]1c2c(Nc3cnsc3)ccnc2[C@@H]1[Si](C)(C)CC#N

- 1: C3-C4-N5-C6 11°; C4-N5-C6-C7 49°; C14-C15-Si16-C17 -172°; C15-Si16-C19-C20 -178° | 0.000
- 2: C3-C4-N5-C6 12°; C4-N5-C6-C7 48°; C14-C15-Si16-C17 -170°; C15-Si16-C19-C20 65° | 0.003
- 3: C3-C4-N5-C6 25°; C4-N5-C6-C7 -150°; C14-C15-Si16-C17 83°; C15-Si16-C19-C20 -39° | 0.029
- 4: C3-C4-N5-C6 -165°; C4-N5-C6-C7 -158°; C14-C15-Si16-C17 -170°; C15-Si16-C19-C20 65° | 0.073
- 5: C3-C4-N5-C6 -165°; C4-N5-C6-C7 -157°; C14-C15-Si16-C17 -173°; C15-Si16-C19-C20 -178° | 0.075

## C[C@@H]1c2cc(C#N)oc2SC[C@@H]1B(O)O

- 1: C11-C12-B13-O14 -2°; C12-B13-O14-H24 179°; C12-B13-O15-H25 -1° | 0.000
- 2: C11-C12-B13-O14 -115°; C12-B13-O14-H24 178°; C12-B13-O15-H25 2° | 0.074
- 3: C11-C12-B13-O14 -174°; C12-B13-O14-H24 -178°; C12-B13-O15-H25 178° | 0.082
- 4: C11-C12-B13-O14 59°; C12-B13-O14-H24 -177°; C12-B13-O15-H25 178° | 0.108

## C[C@@H]1c2cc(C#N)oc2SC[C@H]1B(O)O

- 1: C11-C12-B13-O14 -72°; C12-B13-O14-H24 178°; C12-B13-O15-H25 2° | 0.000
- 2: C11-C12-B13-O14 99°; C12-B13-O14-H24 -178°; C12-B13-O15-H25 177° | 0.070
- 3: C11-C12-B13-O14 78°; C12-B13-O14-H24 -178°; C12-B13-O15-H25 177° | 0.073
- 4: C11-C12-B13-O14 80°; C12-B13-O14-H24 3°; C12-B13-O15-H25 -4° | 0.109